# Proton affinities, computed (isolated molecules, 298.15 K, machine-learned potential, ±0.5 kcal/mol)

## NCC(Cl)Cl

ion formed: atom, proton affinity (kcal/mol)
[NH3+]CC(Cl)Cl: N, 211.0

## CCC(=O)C=CCO

CCC(=[OH+])C=CCO: O, 212.6

## C#CCC(N)OC

C#CCC([NH3+])OC: N, 217.3

## CN(C)CC(=O)CCO

C[NH+](C)CC(=O)CCO: N, 232.7

## O=C(O)c1nc(F)co1

O=C(O)c1[nH+]c(F)co1: N, 197.1
OC(=[OH+])c1nc(F)co1: O, 188.4
O=C([OH2+])c1nc(F)co1: O, 167.3